Heats of reaction, calculated (gas phase, 298.15 K, ±0.03 eV)

reaction: type, ΔH (eV)
- CCCC(=O)C=CCC=O + bromine (BrBr) ⇌ CCCC(=O)C(Br)C(Br)CC=O: addition of bromine to the C=C bond, -1.125